Enthalpies of isomers (computed, gas phase, 298.15 K)

C9H11N3O3 (±1 kJ/mol)

isomer: enthalpy above the lowest of these (kJ/mol)
CN(C)c1ccnc(/C=N/O)c1C(=O)O: 1.7
CN(C)c1ccnc(/C=N\O)c1C(=O)O: 0.0

C17H32N2O2S2Si (±1.4 kJ/mol)

CCO[C@]1([Si](C)(C)C)[C@H](C(=O)N[C@H]2CCCCN2)SC[C@@H]2CS[C@H]21: 17.8
CCO[C@]1([Si](C)(C)C)[C@H](C(=O)N[C@@H]2CCCCN2)SC[C@@H]2CS[C@@H]21: 17.8
CCO[C@]1([Si](C)(C)C)[C@H](C(=O)N[C@@H]2CCCCN2)SC[C@H]2CS[C@@H]21: 7.5
CCO[C@]1([Si](C)(C)C)[C@H](C(=O)N[C@H]2CCCCN2)SC[C@@H]2CS[C@@H]21: 0.0

C7H6O3 (±1.9 kJ/mol)

C#CCC(=O)C(=O)[C@H]1CO1: 332.9
O=C1OC[C@H]1c1ccco1: 91.5
CC#C[C@H]1CC(=O)OC1=O: 82.4
C=Cc1ccc(C(=O)O)o1: 29.3
C=C(C)C1=CC(=O)OC1=O: 0.0

C16H24N2O2 (±1.3 kJ/mol)

O=C(Nc1ccc[nH]1)[C@]12CCCC[C@@H]1CCCCOC2: 4.3
O=C(Nc1ccc[nH]1)[C@]12CCCC[C@H]1CCCCOC2: 0.0

C8H10O4 (±0.9 kJ/mol)

O=C[C@H]1C[C@@H](C(=O)O)CCC1=O: 3.2
O=C[C@H]1C[C@H](C(=O)O)CCC1=O: 0.0

C10H18N2 (±0.9 kJ/mol)

C1CC[C@H]2N[C@@]23NCCC[C@@H]3C1: 158.5
C1CC[C@H]2N[C@@]23NCCC[C@H]3C1: 64.9
C1CC[C@H]2N[C@]23NCCC[C@H]3C1: 7.1
C1CC[C@H]2N[C@]23NCCC[C@@H]3C1: 0.0

C4H8FNO2S (±0.8 kJ/mol)

CS(=O)(=O)[C@H]1N[C@H]1CF: 10.3
CS(=O)(=O)[C@H]1N[C@@H]1CF: 0.0

C6H8O (±1.4 kJ/mol)

C=CCC1=C[C@H]1O: 269.1
C#CC[C@H]1C[C@H]1O: 239.1
C#CCCCC=O: 158.5
C[C@H]1C=C(C=O)C1: 127.6
C=C/C=C/C(=C)O: 103.2
C=C/C=C(\C)C=O: 70.4
CCc1ccco1: 22.1
Cc1ccc(C)o1: 0.0